# Isomers, calculated (gas phase, 298.15 K, ±1.1 kJ/mol)

## C11H21F3N2O3Si

isomer: ΔH relative to the lowest isomer listed (kJ/mol)
- C[Si](C)(C)N[C@H](C[C@H]1CCO[C@H]1OC(F)(F)F)C(N)=O: 0
- C[Si](C)(C)N[C@H](C[C@@H]1CCO[C@@H]1OC(F)(F)F)C(N)=O: 5
- C[Si](C)(C)N[C@H](C[C@H]1CCO[C@@H]1OC(F)(F)F)C(N)=O: 6
- C[Si](C)(C)N[C@H](C[C@@H]1CCO[C@H]1OC(F)(F)F)C(N)=O: 7

## C8H14F2O

- CC(C)(C)/C=C/[C@H](O)C(F)F: 0
- CC(C)(C)/C=C\[C@H](O)C(F)F: 22